**Reaction enthalpies from bond strengths (calculated, isolated molecules, 298.15 K, bond dissociation enthalpies in kJ/mol, machine-learned potential, ±2 kJ/mol)**

C=CC1CCN(N(C)C)C1 + bromine, BrBr -> CN(C)N1CCC(Br)C1 + C=CBr; broken C-C in C=CC1CCN(N(C)C)C1 411.6, Br-Br in bromine, BrBr 192.5; formed C-Br in CN(C)N1CCC(Br)C1 288.5, C-Br in C=CBr 333.9; ΔH 604.1 - 622.4 = -18.3 kJ/mol

O=C(O)c1ccnc(-c2ccccc2)n1 + methane, C -> CC(=O)c1ccnc(-c2ccccc2)n1 + water, O; broken C-O in O=C(O)c1ccnc(-c2ccccc2)n1 471.5, C-H in methane, C 438.0; formed C-C in CC(=O)c1ccnc(-c2ccccc2)n1 374.1, O-H in water, O 496.4; ΔH 909.5 - 870.5 = 39.0 kJ/mol

C=CCC(=O)N(C)CO + chloromethane, CCl -> CN(C)CO + C=CCC(=O)Cl; broken N-C in C=CCC(=O)N(C)CO 384.8, C-Cl in chloromethane, CCl 349.7; formed N-C in CN(C)CO 331.8, C-Cl in C=CCC(=O)Cl 352.3; ΔH 734.5 - 684.1 = 50.4 kJ/mol

C=Cc1cccc2cc(F)[nH]c12 + hydrogen bromide, Br -> C=CBr + Fc1cc2ccccc2[nH]1; broken C-C in C=Cc1cccc2cc(F)[nH]c12 490.5, Br-H in hydrogen bromide, Br 364.7; formed C-Br in C=CBr 333.9, C-H in Fc1cc2ccccc2[nH]1 475.6; ΔH 855.2 - 809.5 = 45.7 kJ/mol

COc1ccc(C2C=CC(O)C=C2)cc1 + hydrogen bromide, Br -> COc1ccc(Br)cc1 + OC1C=CCC=C1; broken C-C in COc1ccc(C2C=CC(O)C=C2)cc1 332.5, Br-H in hydrogen bromide, Br 364.7; formed C-Br in COc1ccc(Br)cc1 346.6, C-H in OC1C=CCC=C1 319.4; ΔH 697.2 - 666.0 = 31.2 kJ/mol